Distorted molecules, computed positions (Å), relaxed positions (Å), forces (kcal/mol/Å, ±0.2) and work on the way back, half of force times distance (kcal/mol). Atoms in the order of the SMILES, hydrogens last

**COO/C=C/c1ccccc1**

atom	x (Å)	y (Å)	z (Å)	x0 (Å)	y0 (Å)	z0 (Å)	Fx (kcal/mol/Å)	Fy (kcal/mol/Å)	Fz (kcal/mol/Å)	work (kcal/mol)
C1	-0.444	-0.804	3.883	-0.440	-0.830	3.895	26.8	-7.0	25.9	0.3
O2	-1.296	-1.262	2.896	-1.327	-1.270	2.880	-28.0	4.2	-19.9	0.6
O3	-0.564	-2.175	2.086	-0.554	-2.174	2.064	16.3	-7.5	-19.9	0.3
C4	-0.189	-1.597	0.872	-0.202	-1.566	0.894	-27.5	31.1	31.4	1.0
C5	-0.494	-0.345	0.494	-0.490	-0.324	0.499	-1.9	21.7	5.3	0.2
C6	-0.033	0.254	-0.795	-0.063	0.241	-0.785	-15.6	-13.4	8.7	0.4
C7	0.356	-0.546	-1.884	0.368	-0.543	-1.862	0.1	11.0	34.5	0.4
C8	0.809	0.061	-3.035	0.774	0.044	-3.052	-2.4	-23.6	-30.3	0.5
C9	0.758	1.416	-3.234	0.750	1.429	-3.201	-10.6	10.9	55.4	1.0
C10	0.323	2.186	-2.125	0.310	2.217	-2.145	11.0	35.7	-57.4	1.1
C11	-0.080	1.656	-0.963	-0.093	1.628	-0.952	-0.6	-54.4	26.0	0.9
H12	-1.046	-0.141	4.521	-1.039	-0.160	4.508	4.7	-5.3	-7.0	0.1
H13	-0.076	-1.670	4.474	-0.089	-1.671	4.491	-3.4	13.6	-3.1	0.0
H14	0.423	-0.272	3.465	0.404	-0.290	3.464	-6.2	0.2	2.2	0.1
H15	0.370	-2.275	0.291	0.376	-2.271	0.313	11.1	-17.8	-7.6	-0.1
H16	-1.060	0.332	1.199	-1.058	0.316	1.159	16.5	-22.7	-21.3	0.6
H17	0.338	-1.622	-1.747	0.366	-1.621	-1.781	1.6	2.3	-8.3	0.2
H18	1.101	-0.580	-3.855	1.099	-0.581	-3.872	3.6	-0.9	-2.2	0.0
H19	1.059	1.885	-4.126	1.060	1.882	-4.131	6.6	8.2	-20.6	0.0
H20	0.257	3.264	-2.226	0.276	3.293	-2.249	2.7	-0.3	-3.4	0.1
H21	-0.420	2.238	-0.144	-0.432	2.251	-0.134	-4.9	14.0	11.3	0.2

Sum of the work: 7.8 kcal/mol. Energy above the relaxed shape: 7.8 kcal/mol

**C=C[C@@H](O)N/C=C\Cc1ccccc1**

atom	x (Å)	y (Å)	z (Å)	x0 (Å)	y0 (Å)	z0 (Å)	Fx (kcal/mol/Å)	Fy (kcal/mol/Å)	Fz (kcal/mol/Å)	work (kcal/mol)
C1	-0.183	-2.299	2.914	-0.210	-2.260	2.924	-43.0	17.4	-21.1	0.8
C2	-0.267	-1.821	1.637	-0.211	-1.817	1.670	118.5	-29.3	67.1	4.4
C3	-1.425	-1.693	0.860	-1.456	-1.622	0.849	-65.0	28.2	-89.3	2.5
O4	-2.646	-1.996	1.463	-2.645	-1.917	1.546	-17.0	60.2	51.1	4.5
N5	-1.451	-0.223	0.400	-1.474	-0.262	0.360	-16.5	-47.3	13.9	0.8
C6	-2.176	0.025	-0.759	-2.117	0.004	-0.844	-7.4	-12.6	-50.9	2.1
C7	-1.859	0.957	-1.701	-1.842	1.029	-1.662	53.1	20.0	96.0	3.0
C8	-0.779	2.068	-1.419	-0.758	2.048	-1.415	-8.8	-42.4	11.1	0.4
C9	0.568	1.404	-1.064	0.593	1.452	-1.075	23.9	29.4	7.3	1.0
C10	1.341	1.914	0.010	1.314	1.905	0.029	-46.2	-0.3	-12.9	0.5
C11	2.519	1.316	0.333	2.544	1.343	0.362	21.2	13.0	56.2	1.3
C12	2.989	0.242	-0.383	3.070	0.315	-0.411	73.3	25.0	36.9	3.4
C13	2.416	-0.088	-1.538	2.361	-0.140	-1.520	14.9	-104.5	-58.7	1.8
C14	1.190	0.382	-1.796	1.134	0.422	-1.847	-98.3	33.5	-60.9	5.0
H15	-1.104	-2.572	3.463	-1.133	-2.526	3.418	13.3	1.9	-12.0	0.1
H16	0.706	-2.296	3.503	0.714	-2.378	3.470	14.1	-2.2	-3.0	0.2
H17	0.756	-1.580	1.155	0.720	-1.571	1.169	-43.3	-4.1	11.8	0.8
H18	-1.464	-2.392	-0.066	-1.448	-2.332	0.015	13.4	26.4	29.1	2.1
H19	-2.857	-1.157	2.051	-2.822	-1.155	2.105	13.1	-58.9	-38.1	-0.9
H20	-0.551	0.231	0.546	-0.602	0.228	0.490	-10.9	-1.1	-11.8	0.6
H21	-3.021	-0.697	-1.079	-2.919	-0.684	-1.075	34.5	24.1	28.6	2.0
H22	-2.473	1.153	-2.472	-2.461	1.144	-2.540	-47.6	5.7	-58.6	1.7
H23	-0.757	2.691	-2.304	-0.652	2.671	-2.304	11.7	2.0	-5.4	0.6
H24	-1.049	2.748	-0.578	-1.047	2.721	-0.604	-0.8	-14.3	-10.8	0.3
H25	0.918	2.681	0.647	0.903	2.698	0.641	3.2	4.1	-2.8	0.0
H26	3.045	1.686	1.257	3.083	1.703	1.226	-9.1	-13.1	-26.6	0.1
H27	3.979	-0.116	-0.138	4.022	-0.129	-0.153	-2.3	-8.2	3.6	0.0
H28	2.811	-0.996	-2.178	2.763	-0.940	-2.128	-14.3	49.2	29.2	2.5
H29	0.579	0.078	-2.692	0.576	0.048	-2.695	22.4	-1.7	20.8	0.0

Sum of the work: 41.4 kcal/mol. Energy above the relaxed shape: 42.4 kcal/mol

**COC(=O)[C@H]1CC[C@H](CN)CC1**

atom	x (Å)	y (Å)	z (Å)	x0 (Å)	y0 (Å)	z0 (Å)	Fx (kcal/mol/Å)	Fy (kcal/mol/Å)	Fz (kcal/mol/Å)	work (kcal/mol)
C1	1.474	0.607	4.448	1.497	0.618	4.425	60.9	13.7	-51.7	1.4
O2	0.642	0.670	3.263	0.674	0.693	3.258	15.7	3.4	-0.7	0.3
C3	1.346	0.615	2.091	1.348	0.616	2.095	-25.8	-5.9	2.4	0.0
O4	2.537	0.513	2.047	2.548	0.514	2.038	10.3	1.6	-0.1	0.1
C5	0.396	0.613	0.888	0.409	0.632	0.917	11.5	22.8	21.3	0.6
C6	1.142	1.015	-0.389	1.140	0.990	-0.370	-8.7	-28.2	10.4	0.5
C7	0.192	0.968	-1.553	0.193	0.950	-1.564	0.4	-41.2	-11.5	0.4
C8	-0.513	-0.421	-1.701	-0.492	-0.406	-1.702	40.3	-2.9	10.8	0.4
C9	-1.402	-0.430	-2.911	-1.431	-0.419	-2.900	-47.1	-11.3	20.8	0.7
N10	-2.004	-1.785	-3.126	-1.983	-1.755	-3.120	-1.0	50.2	38.8	0.9
C11	-1.212	-0.776	-0.396	-1.216	-0.762	-0.409	-35.2	24.1	-7.1	0.3
C12	-0.298	-0.732	0.787	-0.276	-0.735	0.790	32.1	-8.0	-12.5	0.3
H13	2.217	1.470	4.479	2.199	1.447	4.447	-22.0	-24.0	-6.3	0.6
H14	0.853	0.701	5.259	0.816	0.670	5.267	-35.7	-2.2	40.0	0.9
H15	2.070	-0.324	4.431	2.054	-0.315	4.437	-10.8	10.4	4.2	0.1
H16	-0.375	1.351	1.123	-0.365	1.376	1.126	-1.0	3.6	-1.8	0.0
H17	1.583	1.989	-0.304	1.599	1.975	-0.277	7.3	10.2	4.7	0.1
H18	1.932	0.270	-0.522	1.955	0.280	-0.517	3.2	5.4	-2.5	0.1
H19	-0.566	1.694	-1.428	-0.577	1.721	-1.447	-21.8	22.8	2.2	0.4
H20	0.707	1.174	-2.478	0.739	1.188	-2.479	5.6	5.1	-8.3	0.1
H21	0.308	-1.194	-1.845	0.286	-1.162	-1.875	-16.3	16.4	0.6	0.4
H22	-0.885	-0.036	-3.759	-0.896	-0.022	-3.771	10.6	4.0	-16.7	0.1
H23	-2.258	0.253	-2.698	-2.264	0.259	-2.701	11.6	-7.0	-5.2	0.0
H24	-1.292	-2.358	-3.438	-1.252	-2.381	-3.434	36.2	-36.9	-18.1	1.1
H25	-2.690	-1.743	-3.828	-2.678	-1.735	-3.854	-20.5	1.5	-21.8	0.2
H26	-1.713	-1.724	-0.472	-1.688	-1.738	-0.504	-1.5	-11.8	-2.6	0.1
H27	-2.054	-0.036	-0.232	-2.021	-0.034	-0.251	17.8	-11.9	-4.1	0.3
H28	0.506	-1.477	0.661	0.496	-1.501	0.667	-6.3	-1.0	0.8	0.0
H29	-0.800	-0.958	1.702	-0.817	-0.964	1.708	-9.9	-2.7	13.7	0.1

Sum of the work: 10.4 kcal/mol. Energy above the relaxed shape: 10.3 kcal/mol